**Tautomeric equilibria, calculated (gas phase, 298.15 K, ±2 kJ/mol)**

| tautomer A | tautomer B | ΔH (A to B) (kJ/mol) | ΔG (A to B) (kJ/mol) |
| --- | --- | --- | --- |
| CC(=O)OCNC(=O)C(N)c1ccccc1 | CC(=O)OCN=C(O)C(N)c1ccccc1 | 77 | 74 |
| CC(=O)OCNC(=O)C(N)c1ccccc1 | C=C(O)OCNC(=O)C(N)c1ccccc1 | 120 | 121 |
| CC(=O)OCNC(=O)C(N)c1ccccc1 | C=C(O)OCNC(O)C(=N)c1ccccc1 | 193 | 198 |
| CC(=O)OCNC(=O)C(N)c1ccccc1 | CC(=O)OCNC(O)=C(N)c1ccccc1 | 88 | 86 |
| CC(C)(C)C(N)C(=O)NCC1CC1 | CC(C)(C)C(N)C(O)=NCC1CC1 | 54 | 56 |
| CC(C)(C)C(N)C(=O)NCC1CC1 | CC(C)(C)C(=N)C(O)NCC1CC1 | 102 | 102 |
| CC(C)(C)C(N)C(=O)NCC1CC1 | CC(C)(C)C(N)=C(O)NCC1CC1 | 128 | 127 |
| CC(C)(C)C(N)C(=O)NCC=O | CC(C)(C)C(N)=C(O)NCC=O | 119 | 120 |
| CC(C)(C)C(N)C(=O)NCC=O | CC(C)(C)C(N)=C(O)NC=CO | 139 | 141 |
| CC(C)(C)C(N)C(=O)NCC=O | CC(C)(C)C(N)C(O)=NC=CO | 58 | 61 |
| CC(C)(C)C(N)C(=O)NCC=O | CC(C)(C)C(=N)C(O)NC=CO | 135 | 136 |
| CC(C)(C)C(N)C(=O)NCCN | CC(C)(C)C(N)C(O)=NCCN | 62 | 64 |
| CC(C)(C)C(N)C(=O)NCCN | CC(C)(C)C(=N)C(O)NCCN | 100 | 101 |
| CC(C)(C)C(N)C(=O)NCCN | CC(C)(C)C(N)=C(O)NCCN | 112 | 113 |
| CC(C)(C)C(N)C(=O)NCCO | CC(C)(C)C(=N)C(O)NCCO | 101 | 103 |
| CC(C)(C)C(N)C(=O)NCCO | CC(C)(C)C(N)C(O)=NCCO | 54 | 53 |
| CC(C)(C)C(N)C(=O)NCCO | CC(C)(C)C(N)=C(O)NCCO | 127 | 126 |
| CC(C)(C)C(N)C(=O)NCCl | CC(C)(C)C(N)C(O)=NCCl | 60 | 60 |
| CC(C)(C)C(N)C(=O)NCCl | CC(C)(C)C(=N)C(O)NCCl | 92 | 92 |
| CC(C)(C)C(N)C(=O)NCCl | CC(C)(C)C(N)=C(O)NCCl | 109 | 107 |